## Calculated heats of reaction (isolated molecules, 298.15 K, ±3 kJ/mol)

| reaction | heat of reaction (kJ/mol) |
| --- | --- |
| BrC1C(Br)C1Oc1ccccc1 -> C1=CC1Oc1ccccc1 + BrBr | 177 |
| ClC1CC1Oc1ccccc1 -> C1=CC1Oc1ccccc1 + Cl | 141 |
| O=[N+]([O-])c1cccc(OC2C=C2)c1 + O -> C1=CC1Oc1ccccc1 + O[N+](=O)[O-] | 131 |
| c1ccc(OC2CC2)cc1 -> C1=CC1Oc1ccccc1 + [H][H] | 208 |